## Computed bonds broken and formed (isolated molecules, 298.15 K, bond dissociation enthalpies in kcal/mol, machine-learned potential, ±0.5 kcal/mol)

CC(C)N1CC(C(F)(F)F)CC1=O + N -> CN + CCN1CC(C(F)(F)F)CC1=O; broken C-C in CC(C)N1CC(C(F)(F)F)CC1=O 83.7, N-H in N 107.2; formed C-N in CN 84.2, C-H in CCN1CC(C(F)(F)F)CC1=O 93.4; ΔH 190.9 - 177.6 = 13.3 kcal/mol

Cc1cc(C(=O)O)n[nH]1 + OO -> CO + O=C(O)c1cc(O)[nH]n1; broken C-C in Cc1cc(C(=O)O)n[nH]1 112.6, O-O in OO 50.1; formed C-O in CO 91.8, C-O in O=C(O)c1cc(O)[nH]n1 117.1; ΔH 162.7 - 208.9 = -46.2 kcal/mol

N=C(N)Cc1ccncc1 + OO -> N=C(O)Cc1ccncc1 + NO; broken C-N in N=C(N)Cc1ccncc1 97.8, O-O in OO 50.1; formed C-O in N=C(O)Cc1ccncc1 109.0, N-O in NO 63.6; ΔH 147.9 - 172.6 = -24.7 kcal/mol